Calculated bonds broken and formed (gas phase, 298.15 K, bond dissociation enthalpies in kJ/mol, from a machine-learned potential, ±2 kJ/mol)

C=CCCCC(Cl)C(N)=O + ClCl -> Cl + C=CCC(Cl)CC(Cl)C(N)=O: ΔH -131.1 kJ/mol
  broken: H-C in C=CCCCC(Cl)C(N)=O 415.9, Cl-Cl in ClCl 242.0
  formed: H-Cl in Cl 431.1, C-Cl in C=CCC(Cl)CC(Cl)C(N)=O 357.9

CC(=O)c1cc(C(C)(C)C)n[nH]1 + N -> CC(=O)c1cc(N)n[nH]1 + CC(C)C: ΔH 30.6 kJ/mol
  broken: C-C in CC(=O)c1cc(C(C)(C)C)n[nH]1 445.7, N-H in N 448.6
  formed: C-N in CC(=O)c1cc(N)n[nH]1 458.8, C-H in CC(C)C 404.9

CS(=O)C[N+](=O)[O-] + N -> NCS(=O)C[N+](=O)[O-] + [H][H]: ΔH 70.4 kJ/mol
  broken: C-H in CS(=O)C[N+](=O)[O-] 427.8, N-H in N 448.6
  formed: C-N in NCS(=O)C[N+](=O)[O-] 370.6, H-H in [H][H] 435.4

OC1CCN(F)C1 + F -> FF + OC1CCNC1: ΔH 306.6 kJ/mol
  broken: F-N in OC1CCN(F)C1 286.0, F-H in F 570.3
  formed: F-F in FF 160.4, N-H in OC1CCNC1 389.3

COc1ncc(C=O)cn1 + N -> COc1ncc(N)cn1 + C=O: ΔH 66.7 kJ/mol
  broken: C-C in COc1ncc(C=O)cn1 423.1, N-H in N 448.6
  formed: C-N in COc1ncc(N)cn1 436.5, C-H in C=O 368.5